Computed deprotonation enthalpies (gas phase, 298.15 K, from a machine-learned potential, ±0.03 eV)

**CC(=O)n1ncc(NS(=O)(=O)c2ncc(P(C)C)[nH]2)n1**

ion formed	atom	deprotonation enthalpy (eV)
CC(=O)n1ncc([N-]S(=O)(=O)c2ncc(P(C)C)[nH]2)n1	N	13.844
CC(=O)n1ncc(NS(=O)(=O)c2ncc(P(C)C)[n-]2)n1	N	13.860
[CH2-]C(=O)n1ncc(NS(=O)(=O)c2ncc(P(C)C)[nH]2)n1	C	14.871

**C=CC(OC(=O)CC(F)F)[Si](C)(C)C**

ion formed	atom	deprotonation enthalpy (eV)
C=CC(OC(=O)[CH-]C(F)F)[Si](C)(C)C	C	15.224